Enthalpies of homolysis, calculated (isolated molecules, 298.15 K, some bonds left out, ±2 kJ/mol):

O=S(=O)(NCc1ccccc1)c1cccc(Br)c1:

bond	radicals formed	enthalpy of homolysis (kJ/mol)
N-S	O=[S](=O)c1cccc(Br)c1 + [NH]Cc1ccccc1	323
C-N	[NH]S(=O)(=O)c1cccc(Br)c1 + benzyl radical, [CH2]c1ccccc1	333
C-Br	O=S(=O)(NCc1ccccc1)c1c[c]ccc1 + bromine atom, [Br]	346
C-H	O=S(=O)(N[CH]c1ccccc1)c1cccc(Br)c1 + hydrogen atom, [H]	358
C-S	O=[S](=O)NCc1ccccc1 + Brc1c[c]ccc1	359
C-C	[CH2]NS(=O)(=O)c1cccc(Br)c1 + phenyl radical, [c]1ccccc1	419
N-H	O=S(=O)([N]Cc1ccccc1)c1cccc(Br)c1 + hydrogen atom, [H]	433
C-H	O=S(=O)(NCc1c[c]ccc1)c1cccc(Br)c1 + hydrogen atom, [H]	472
C-H	O=S(=O)(NCc1[c]cccc1)c1cccc(Br)c1 + hydrogen atom, [H]	473
C-H	O=S(=O)(NCc1cc[c]cc1)c1cccc(Br)c1 + hydrogen atom, [H]	473
C-H	O=S(=O)(NCc1ccccc1)c1c[c]cc(Br)c1 + hydrogen atom, [H]	474
C-H	O=S(=O)(NCc1ccccc1)c1cc[c]c(Br)c1 + hydrogen atom, [H]	478
C-H	O=S(=O)(NCc1ccccc1)c1[c]ccc(Br)c1 + hydrogen atom, [H]	481
C-H	O=S(=O)(NCc1ccccc1)c1[c]c(Br)ccc1 + hydrogen atom, [H]	486

CN1CCCC1S:

bond	radicals formed	enthalpy of homolysis (kJ/mol)
C-S	CN1[CH]CCC1 + sulfanyl radical, [SH]	284
C-N	methyl radical, [CH3] + SC1CCC[N]1	324
S-H	CN1CCCC1[S] + hydrogen atom, [H]	364
C-H	CN1CCC[C]1S + hydrogen atom, [H]	367
C-H	CN1[CH]CCC1S + hydrogen atom, [H]	380
C-H	[CH2]N1CCCC1S + hydrogen atom, [H]	388
C-H	CN1CC[CH]C1S + hydrogen atom, [H]	402
C-H	CN1C[CH]CC1S + hydrogen atom, [H]	406

COCCCCCc1ccccc1:

bond	radicals formed	enthalpy of homolysis (kJ/mol)
C-C	[CH2]CCCOC + benzyl radical, [CH2]c1ccccc1	324
C-O	methyl radical, [CH3] + [O]CCCCCc1ccccc1	350
C-O	methoxy radical, C[O] + [CH2]CCCCc1ccccc1	360
C-C	[CH2]OC + [CH2]CCCc1ccccc1	362
C-H	COCCCC[CH]c1ccccc1 + hydrogen atom, [H]	371
C-C	[CH2]CCOC + [CH2]Cc1ccccc1	376
C-C	[CH2]COC + [CH2]CCc1ccccc1	377
C-H	CO[CH]CCCCc1ccccc1 + hydrogen atom, [H]	398
C-H	[CH2]OCCCCCc1ccccc1 + hydrogen atom, [H]	402
C-H	COCCC[CH]Cc1ccccc1 + hydrogen atom, [H]	415
C-H	COCC[CH]CCc1ccccc1 + hydrogen atom, [H]	416
C-H	COC[CH]CCCc1ccccc1 + hydrogen atom, [H]	418
C-C	[CH2]CCCCOC + phenyl radical, [c]1ccccc1	430
C-H	COCCCCCc1[c]cccc1 + hydrogen atom, [H]	470
C-H	COCCCCCc1c[c]ccc1 + hydrogen atom, [H]	470
C-H	COCCCCCc1cc[c]cc1 + hydrogen atom, [H]	472

CC(C)Cc1cccc(OS(C)(=O)=O)c1:

bond	radicals formed	enthalpy of homolysis (kJ/mol)
O-S	CC(C)Cc1cccc([O])c1 + C[S](=O)=O	247
C-C	isopropyl radical, C[CH]C + [CH2]c1cccc(OS(C)(=O)=O)c1	322
C-S	CC(C)Cc1cccc(O[S](=O)=O)c1 + methyl radical, [CH3]	329
C-H	CC(C)[CH]c1cccc(OS(C)(=O)=O)c1 + hydrogen atom, [H]	370
C-C	methyl radical, [CH3] + C[CH]Cc1cccc(OS(C)(=O)=O)c1	374
C-H	C[C](C)Cc1cccc(OS(C)(=O)=O)c1 + hydrogen atom, [H]	406
C-O	CC(C)Cc1c[c]ccc1 + CS([O])(=O)=O	422
C-H	[CH2]C(C)Cc1cccc(OS(C)(=O)=O)c1 + hydrogen atom, [H]	426
C-C	[CH2]C(C)C + CS(=O)(=O)Oc1c[c]ccc1	437
C-H	[CH2]S(=O)(=O)Oc1cccc(CC(C)C)c1 + hydrogen atom, [H]	438
C-H	CC(C)Cc1c[c]cc(OS(C)(=O)=O)c1 + hydrogen atom, [H]	473
C-H	CC(C)Cc1[c]ccc(OS(C)(=O)=O)c1 + hydrogen atom, [H]	474
C-H	CC(C)Cc1[c]c(OS(C)(=O)=O)ccc1 + hydrogen atom, [H]	480
C-H	CC(C)Cc1cc[c]c(OS(C)(=O)=O)c1 + hydrogen atom, [H]	480

C1CC23SCCC2CC3N1:

bond	radicals formed	enthalpy of homolysis (kJ/mol)
C-H	[CH]1CC23SCCC2CC3N1 + hydrogen atom, [H]	391
N-H	C1CC23SCCC2CC3[N]1 + hydrogen atom, [H]	392
C-H	[CH]1CC2CC3NCCC23S1 + hydrogen atom, [H]	396
C-H	C1CC23SCCC2C[C]3N1 + hydrogen atom, [H]	409
C-H	[CH]1CSC23CCNC2CC13 + hydrogen atom, [H]	413
C-H	[CH]1CNC2CC3CCSC132 + hydrogen atom, [H]	414
C-H	[CH]1C2CCSC23CCNC13 + hydrogen atom, [H]	419
C-H	C1CC23SCC[C]2CC3N1 + hydrogen atom, [H]	422

C[Si](C)(CN)c1cnccn1:

bond	radicals formed	enthalpy of homolysis (kJ/mol)
C-Si	C[Si](C)c1cnccn1 + [CH2]N	333
C-N	[CH2][Si](C)(C)c1cnccn1 + amino radical, [NH2]	337
C-H	C[Si](C)([CH]N)c1cnccn1 + hydrogen atom, [H]	361
C-Si	methyl radical, [CH3] + C[Si](CN)c1cnccn1	383
N-H	C[Si](C)(C[NH])c1cnccn1 + hydrogen atom, [H]	400
C-Si	C[Si](C)CN + [c]1cnccn1	411
C-H	[CH2][Si](C)(CN)c1cnccn1 + hydrogen atom, [H]	423
C-H	C[Si](C)(CN)c1cn[c]cn1 + hydrogen atom, [H]	445
C-H	C[Si](C)(CN)c1[c]nccn1 + hydrogen atom, [H]	445
C-H	C[Si](C)(CN)c1cnc[c]n1 + hydrogen atom, [H]	446

CC(=O)c1nc(-c2ccccc2)cs1:

bond	radicals formed	enthalpy of homolysis (kJ/mol)
C-C	methyl radical, [CH3] + O=[C]c1nc(-c2ccccc2)cs1	372
C-H	[CH2]C(=O)c1nc(-c2ccccc2)cs1 + hydrogen atom, [H]	401
C-C	acetyl radical, C[C]=O + [c]1nc(-c2ccccc2)cs1	411
C-H	CC(=O)c1nc(-c2[c]cccc2)cs1 + hydrogen atom, [H]	469
C-H	CC(=O)c1nc(-c2c[c]ccc2)cs1 + hydrogen atom, [H]	472
C-H	CC(=O)c1nc(-c2cc[c]cc2)cs1 + hydrogen atom, [H]	473
C-H	CC(=O)c1nc(-c2ccccc2)[c]s1 + hydrogen atom, [H]	492
C-C	CC(=O)c1n[c]cs1 + phenyl radical, [c]1ccccc1	508

C#CCOC(=O)C(O)C1CC1:

bond	radicals formed	enthalpy of homolysis (kJ/mol)
C-H	C#CCOC(=O)[C](O)C1CC1 + hydrogen atom, [H]	336
C-C	C#CCOC(=O)[CH]O + [CH]1CC1	356
C-O	C#CCOC(=O)[CH]C1CC1 + hydroxyl radical, [OH]	363
C-H	C#C[CH]OC(=O)C(O)C1CC1 + hydrogen atom, [H]	368
C-C	C#CCO[C]=O + O[CH]C1CC1	375
C-O	C#CC[O] + O=[C]C(O)C1CC1	426
C-H	C#CCOC(=O)C(O)[C]1CC1 + hydrogen atom, [H]	454
C-H	C#CCOC(=O)C(O)C1[CH]C1 + hydrogen atom, [H]	457
O-H	C#CCOC(=O)C([O])C1CC1 + hydrogen atom, [H]	463
C-C	[C]#C + [CH2]OC(=O)C(O)C1CC1	508
C-H	[C]#CCOC(=O)C(O)C1CC1 + hydrogen atom, [H]	561